## Bond lengths and angles of COC(=O)[C@H]1CNC[C@H](OC)[C@H]1OC, computed (gas phase, atoms numbered as in the SMILES, hydrogens last)

bond,length (Å)
C1-O2,1.432
O2-C3,1.341
C3=O4,1.206
C3-C5,1.512
C5-C6,1.532
C6-N7,1.459
N7-C8,1.456
C8-C9,1.526
C9-O10,1.419
O10-C11,1.411
C9-C12,1.525
C12-O13,1.420
O13-C14,1.413
C12-C5,1.524

angle,value (degrees)
C1-O2-C3,114.4
O2-C3-O4,123.1
O2-C3-C5,112.5
O4-C3-C5,124.4
C3-C5-C6,115.0
C3-C5-C12,108.0
C6-C5-C12,110.8
C5-C6-N7,112.5
C6-N7-C8,111.4
N7-C8-C9,113.2
C8-C9-O10,112.0
C8-C9-C12,110.1
O10-C9-C12,106.2
C9-O10-C11,113.3